Reaction enthalpies from bond strengths (calculated, gas phase, 298.15 K, bond dissociation enthalpies in kcal/mol, ±0.5 kcal/mol)

Cc1coc(Cl)n1 + O -> Oc1coc(Cl)n1 + C: ΔH 8.1 kcal/mol
  broken: C-C in Cc1coc(Cl)n1 112.4, O-H in O 118.6
  formed: C-O in Oc1coc(Cl)n1 118.2, C-H in C 104.7